Isomers (computed, gas phase, 298.15 K):

C9H8O (±1.9 kJ/mol):

isomer,enthalpy above the lowest of these (kJ/mol)
C#C/C=C/O[C@@H](C#C)C=C,415
C#C[C@@H](C=O)/C=C/C#CC,321
C#CC/C=C/C(=O)CC#C,316
C#Cc1ccccc1CO,86
O=C=CCc1ccccc1,0

C8H13NO2S (±0.9 kJ/mol):

isomer,enthalpy above the lowest of these (kJ/mol)
CS[C@@H]1C[C@H](C(N)=O)CCC1=O,12
CS[C@@H]1C[C@@H](C(N)=O)CCC1=O,0